**Computed acidities (isolated molecules, 298.15 K, machine-learned potential, ±0.5 kcal/mol)**

CC(C)C(CNc1nnon1)=NO

ion formed: atom; deprotonation enthalpy (kcal/mol)
- CC(C)C(C[N-]c1nnon1)=NO: N; 343.4
- CC(C)C(CNc1nnon1)=N[O-]: O; 344.0

CC(=O)CC(N)CF

- CC(=O)[CH-]C(N)CF: C; 359.5
- [CH2-]C(=O)CC(N)CF: C; 361.3
- CC(=O)CC([NH-])CF: N; 382.8

CC(=O)OC1CCCC(Cl)N1

- [CH2-]C(=O)OC1CCCC(Cl)N1: C; 365.7

C#CC1CCN(C#N)C1

- [C-]#CC1CCN(C#N)C1: C; 368.3

COc1ccccc1S(N)(=O)=O

- COc1ccccc1S([NH-])(=O)=O: N; 345.2